Deprotonation enthalpies, computed (gas phase, 298.15 K, machine-learned potential, ±2 kJ/mol)

**CC(=O)Oc1csc(Cc2ccccc2)n1**

ion formed                      atom  deprotonation enthalpy (kJ/mol)
[CH2-]C(=O)Oc1csc(Cc2ccccc2)n1  C     1505.0

**OC1CC(C(F)(F)F)CO1**

ion formed             atom  deprotonation enthalpy (kJ/mol)
[O-]C1CC(C(F)(F)F)CO1  O     1494.9

**C=CC1CC(F)C(=O)O1**

ion formed            atom  deprotonation enthalpy (kJ/mol)
C=CC1C[C-](F)C(=O)O1  C     1530.7